## Computed effects of one substituent (gas phase, 298.15 K, ±0.5 kcal/mol)

### Bond dissociation enthalpy

| substituent | molecule | product | bond dissociation enthalpy (kcal/mol) |
| --- | --- | --- | --- |
| methylsulfinyl | COC(CCC#N)(OC)S(C)=O | COC([CH]CC#N)(OC)S(C)=O + [H] | 96.5 |
| dihydroxyboryl | COC(CCC#N)(OC)B(O)O | COC([CH]CC#N)(OC)B(O)O + [H] | 98.7 |
| methylthio | COC(CCC#N)(OC)SC | COC([CH]CC#N)(OC)SC + [H] | 100.0 |
| cyclopropyl | COC(CCC#N)(OC)C1CC1 | COC([CH]CC#N)(OC)C1CC1 + [H] | 100.8 |
| chloro | COC(Cl)(CCC#N)OC | COC(Cl)([CH]CC#N)OC + [H] | 100.9 |
| 4-methylphenyl | COC(CCC#N)(OC)c1ccc(C)cc1 | COC([CH]CC#N)(OC)c1ccc(C)cc1 + [H] | 101.0 |
| trifluoromethoxy | COC(CCC#N)(OC)OC(F)(F)F | COC([CH]CC#N)(OC)OC(F)(F)F + [H] | 101.4 |
| ethynyl | C#CC(CCC#N)(OC)OC | C#CC([CH]CC#N)(OC)OC + [H] | 101.5 |
| H | COC(CCC#N)OC | COC([CH]CC#N)OC + [H] | 101.7 |

### Deprotonation enthalpy

| substituent | molecule | product | deprotonation enthalpy (kcal/mol) |
| --- | --- | --- | --- |
| nitro | CCCNc1cccc([N+](=O)[O-])c1 | CCC[N-]c1cccc([N+](=O)[O-])c1 | 350.5 |
| methylsulfonyl | CCCNc1cccc(S(C)(=O)=O)c1 | CCC[N-]c1cccc(S(C)(=O)=O)c1 | 350.9 |
| formyl | CCCNc1cccc(C=O)c1 | CCC[N-]c1cccc(C=O)c1 | 354.5 |
| bromo | CCCNc1cccc(Br)c1 | CCC[N-]c1cccc(Br)c1 | 355.6 |
| acetoxy | CCCNc1cccc(OC(C)=O)c1 | CCC[N-]c1cccc(OC(C)=O)c1 | 356.1 |
| chloro | CCCNc1cccc(Cl)c1 | CCC[N-]c1cccc(Cl)c1 | 356.4 |
| carboxy | CCCNc1cccc(C(=O)O)c1 | CCC[N-]c1cccc(C(=O)O)c1 | 356.8 |
| carbamoyl | CCCNc1cccc(C(N)=O)c1 | CCC[N-]c1cccc(C(N)=O)c1 | 357.3 |
| fluoro | CCCNc1cccc(F)c1 | CCC[N-]c1cccc(F)c1 | 358.2 |
| ethynyl | C#Cc1cccc(NCCC)c1 | C#Cc1cccc([N-]CCC)c1 | 358.5 |
| mercapto | CCCNc1cccc(S)c1 | CCC[N-]c1cccc(S)c1 | 358.6 |
| phenyl | CCCNc1cccc(-c2ccccc2)c1 | CCC[N-]c1cccc(-c2ccccc2)c1 | 359.8 |
| acetamido | CCCNc1cccc(NC(C)=O)c1 | CCC[N-]c1cccc(NC(C)=O)c1 | 360.0 |
| aminomethyl | CCCNc1cccc(CN)c1 | CCC[N-]c1cccc(CN)c1 | 360.4 |
| hydroxy | CCCNc1cccc(O)c1 | CCC[N-]c1cccc(O)c1 | 361.3 |
| methoxy | CCCNc1cccc(OC)c1 | CCC[N-]c1cccc(OC)c1 | 361.9 |
| cyclopropyl | CCCNc1cccc(C2CC2)c1 | CCC[N-]c1cccc(C2CC2)c1 | 362.4 |
| tert-butyl | CCCNc1cccc(C(C)(C)C)c1 | CCC[N-]c1cccc(C(C)(C)C)c1 | 362.6 |
| ethyl | CCCNc1cccc(CC)c1 | CCC[N-]c1cccc(CC)c1 | 363.1 |
| H | CCCNc1ccccc1 | CCC[N-]c1ccccc1 | 363.2 |

### Proton affinity

| substituent | molecule | product | proton affinity (kcal/mol) |
| --- | --- | --- | --- |
| cyano | N#Cc1cc(C(=O)O)no1 | N#Cc1cc(C(=O)O)[nH+]o1 | 186.8 |
| trifluoromethyl | O=C(O)c1cc(C(F)(F)F)on1 | O=C(O)c1cc(C(F)(F)F)o[nH+]1 | 190.2 |
| methylsulfonyl | CS(=O)(=O)c1cc(C(=O)O)no1 | CS(=O)(=O)c1cc(C(=O)O)[nH+]o1 | 192.7 |
| fluoro | O=C(O)c1cc(F)on1 | O=C(O)c1cc(F)o[nH+]1 | 194.2 |
| carbamoyl | NC(=O)c1cc(C(=O)O)no1 | NC(=O)c1cc(C(=O)O)[nH+]o1 | 195.4 |
| chloro | O=C(O)c1cc(Cl)on1 | O=C(O)c1cc(Cl)o[nH+]1 | 196.8 |
| acetyl | CC(=O)c1cc(C(=O)O)no1 | CC(=O)c1cc(C(=O)O)[nH+]o1 | 196.8 |
| bromo | O=C(O)c1cc(Br)on1 | O=C(O)c1cc(Br)o[nH+]1 | 197.8 |
| H | O=C(O)c1ccon1 | O=C(O)c1cco[nH+]1 | 198.6 |
| ethynyl | C#Cc1cc(C(=O)O)no1 | C#Cc1cc(C(=O)O)[nH+]o1 | 200.1 |
| hydroxymethyl | O=C(O)c1cc(CO)on1 | O=C(O)c1cc(CO)o[nH+]1 | 203.5 |
| methyl | Cc1cc(C(=O)O)no1 | Cc1cc(C(=O)O)[nH+]o1 | 204.4 |
| acetoxy | CC(=O)Oc1cc(C(=O)O)no1 | CC(=O)Oc1cc(C(=O)O)[nH+]o1 | 205.2 |
| isopropyl | CC(C)c1cc(C(=O)O)no1 | CC(C)c1cc(C(=O)O)[nH+]o1 | 206.6 |
| methylthio | CSc1cc(C(=O)O)no1 | CSc1cc(C(=O)O)[nH+]o1 | 206.7 |
| cyclopropyl | O=C(O)c1cc(C2CC2)on1 | O=C(O)c1cc(C2CC2)o[nH+]1 | 207.0 |
| benzyl | O=C(O)c1cc(Cc2ccccc2)on1 | O=C(O)c1cc(Cc2ccccc2)o[nH+]1 | 208.1 |
| acetamido | CC(=O)Nc1cc(C(=O)O)no1 | CC(=O)Nc1cc(C(=O)O)[nH+]o1 | 208.2 |
| amino | Nc1cc(C(=O)O)no1 | Nc1cc(C(=O)O)[nH+]o1 | 210.7 |
| dimethylamino | CN(C)c1cc(C(=O)O)no1 | CN(C)c1cc(C(=O)O)[nH+]o1 | 217.1 |